Isomers, calculated (isolated molecules, 298.15 K, ±1.1 kJ/mol)

C7H9N3O

isomer	ΔH relative to the lowest isomer listed (kJ/mol)
C=CC/C=C\CC(=O)N=[N+]=[N-]	5.2
C=CC/C=C/CC(=O)N=[N+]=[N-]	0.0

C13H14ClNO2

isomer	ΔH relative to the lowest isomer listed (kJ/mol)
C=C[C@@H](N/C=C\c1ccc(Cl)cc1)OC(C)=O	0.3
C=C[C@@H](N/C=C/c1ccc(Cl)cc1)OC(C)=O	0.0

C16H29NO3

isomer	ΔH relative to the lowest isomer listed (kJ/mol)
CO[C@@H]1CCCC[C@@H]2CCOC[C@]2(/C=C(\C)N)[C@H]1OC	17.5
CO[C@@H]1CCCC[C@H]2CCOC[C@@]2(/C=C(/C)N)[C@H]1OC	6.1
CO[C@@H]1CCCC[C@H]2CCOC[C@]2(/C=C(/C)N)[C@H]1OC	3.0
CO[C@@H]1[C@H](OC)CCCC[C@@H]2CCOC[C@]21/C=C(/C)N	0.0